Conformers (computed, gas phase, atoms numbered as in the SMILES, hydrogens last, ±0.1 kcal/mol)

**COC[P@H]C[N+](=O)[O-]**

conformer: shape, ΔE (kcal/mol)
- 1: C1-O2-C3-P4 173°; O2-C3-P4-C5 -72°; C3-P4-C5-N6 -53°; P4-C5-N6-O7 94°, 0.00
- 2: C1-O2-C3-P4 -165°; O2-C3-P4-C5 69°; C3-P4-C5-N6 -42°; P4-C5-N6-O7 97°, 0.49
- 3: C1-O2-C3-P4 82°; O2-C3-P4-C5 46°; C3-P4-C5-N6 -57°; P4-C5-N6-O7 -53°, 0.79
- 4: C1-O2-C3-P4 -80°; O2-C3-P4-C5 -79°; C3-P4-C5-N6 -58°; P4-C5-N6-O7 93°, 1.00
- 5: C1-O2-C3-P4 -178°; O2-C3-P4-C5 -179°; C3-P4-C5-N6 -47°; P4-C5-N6-O7 -83°, 1.38

**COC[P@H]Cc1ccc(OC)cc1**

- 1: C1-O2-C3-P4 -177°; O2-C3-P4-C5 48°; C3-P4-C5-C6 67°; P4-C5-C6-C7 79°; C8-C9-O10-C11 0°, 0.00
- 2: C1-O2-C3-P4 80°; O2-C3-P4-C5 44°; C3-P4-C5-C6 69°; P4-C5-C6-C7 81°; C8-C9-O10-C11 -1°, 0.81
- 3: C1-O2-C3-P4 179°; O2-C3-P4-C5 -69°; C3-P4-C5-C6 -45°; P4-C5-C6-C7 93°; C8-C9-O10-C11 179°, 0.93
- 4: C1-O2-C3-P4 -179°; O2-C3-P4-C5 49°; C3-P4-C5-C6 -165°; P4-C5-C6-C7 -84°; C8-C9-O10-C11 -180°, 1.41
- 5: C1-O2-C3-P4 -179°; O2-C3-P4-C5 50°; C3-P4-C5-C6 -164°; P4-C5-C6-C7 96°; C8-C9-O10-C11 180°, 1.42

**COC[P@H]Cc1ccccc1**

- 1: C1-O2-C3-P4 -176°; O2-C3-P4-C5 49°; C3-P4-C5-C6 67°; P4-C5-C6-C7 -101°, 0.00
- 2: C1-O2-C3-P4 -178°; O2-C3-P4-C5 48°; C3-P4-C5-C6 68°; P4-C5-C6-C7 -99°, 0.02
- 3: C1-O2-C3-P4 79°; O2-C3-P4-C5 43°; C3-P4-C5-C6 70°; P4-C5-C6-C7 -97°, 0.77
- 4: C1-O2-C3-P4 178°; O2-C3-P4-C5 -68°; C3-P4-C5-C6 -47°; P4-C5-C6-C7 95°, 0.84
- 5: C1-O2-C3-P4 -178°; O2-C3-P4-C5 50°; C3-P4-C5-C6 -164°; P4-C5-C6-C7 -85°, 1.36

**COC[P@H]c1ccc(F)cc1**

- 1: C1-O2-C3-P4 -174°; O2-C3-P4-C5 55°; C3-P4-C5-C6 -71°, 0.00
- 2: C1-O2-C3-P4 -106°; O2-C3-P4-C5 48°; C3-P4-C5-C6 99°, 0.94
- 3: C1-O2-C3-P4 81°; O2-C3-P4-C5 48°; C3-P4-C5-C6 -74°, 0.97
- 4: C1-O2-C3-P4 77°; O2-C3-P4-C5 -180°; C3-P4-C5-C6 98°, 1.55
- 5: C1-O2-C3-P4 -77°; O2-C3-P4-C5 -84°; C3-P4-C5-C6 -110°, 1.60

**COC[P@H]c1ccc(OC)cc1**

- 1: C1-O2-C3-P4 -174°; O2-C3-P4-C5 55°; C3-P4-C5-C6 -69°; C7-C8-O9-C10 179°, 0.00
- 2: C1-O2-C3-P4 -174°; O2-C3-P4-C5 55°; C3-P4-C5-C6 -71°; C7-C8-O9-C10 -1°, 0.11
- 3: C1-O2-C3-P4 -104°; O2-C3-P4-C5 47°; C3-P4-C5-C6 -80°; C7-C8-O9-C10 0°, 0.82
- 4: C1-O2-C3-P4 79°; O2-C3-P4-C5 48°; C3-P4-C5-C6 -73°; C7-C8-O9-C10 179°, 0.90
- 5: C1-O2-C3-P4 80°; O2-C3-P4-C5 49°; C3-P4-C5-C6 -71°; C7-C8-O9-C10 1°, 0.98

**CO[P@H]C**

- 1: C1-O2-P3-C4 -166°, 0.00
- 2: C1-O2-P3-C4 -111°, 0.41